Computed conformers (isolated molecules, atoms numbered as in the SMILES, hydrogens last, machine-learned potential, ±0.004 eV)

**C#Cc1ccccc1C(=O)O**

{"conformer": "1", "shape": "C7-C8-C9-O10 -176°; C8-C9-O11-H17 -180°", "energy_above_the_lowest_ev": 0.000}
{"conformer": "2", "shape": "C7-C8-C9-O10 0°; C8-C9-O11-H17 0°", "energy_above_the_lowest_ev": 0.033}

**OCc1c[nH]c(CO)n1**

{"conformer": "1", "shape": "H10-O1-C2-C3 -44°; O1-C2-C3-C4 -126°; N5-C6-C7-O8 31°; C6-C7-O8-H17 73°", "energy_above_the_lowest_ev": 0.000}
{"conformer": "2", "shape": "H10-O1-C2-C3 43°; O1-C2-C3-C4 128°; N5-C6-C7-O8 2°; C6-C7-O8-H17 -180°", "energy_above_the_lowest_ev": 0.004}
{"conformer": "3", "shape": "H10-O1-C2-C3 -50°; O1-C2-C3-C4 -116°; N5-C6-C7-O8 -180°; C6-C7-O8-H17 1°; hydrogen bond O8-H···N9 2.09 Å", "energy_above_the_lowest_ev": 0.023}
{"conformer": "4", "shape": "H10-O1-C2-C3 179°; O1-C2-C3-C4 -2°; N5-C6-C7-O8 -36°; C6-C7-O8-H17 -68°", "energy_above_the_lowest_ev": 0.067}
{"conformer": "5", "shape": "H10-O1-C2-C3 180°; O1-C2-C3-C4 0°; N5-C6-C7-O8 0°; C6-C7-O8-H17 -180°", "energy_above_the_lowest_ev": 0.080}